# Conformers of C[Si](C)(C)[C@@]1(CO)CCCOC[C@H]1S(=O)(=O)Nc1ccc[nH]1, computed (gas phase, atoms numbered as in the SMILES, hydrogens last, ±0.4 kJ/mol)

{"conformer": "1", "shape": "C1-Si2-C5-C6 59°; Si2-C5-C6-O7 -39°; C5-C6-O7-H34 -65°; C12-C13-S14-O15 -175°; C13-S14-N17-C18 -58°; hydrogen bond O7-H···O15 1.87 Å; hydrogen bond N22-H···O11 2.06 Å", "energy_above_the_lowest_kj_per_mol": 0.0}
{"conformer": "2", "shape": "C1-Si2-C5-C6 61°; Si2-C5-C6-O7 -37°; C5-C6-O7-H34 -63°; C12-C13-S14-O15 -178°; C13-S14-N17-C18 -73°; hydrogen bond O7-H···O15 1.87 Å", "energy_above_the_lowest_kj_per_mol": 4.4}
{"conformer": "3", "shape": "C1-Si2-C5-C6 -145°; Si2-C5-C6-O7 -60°; C5-C6-O7-H34 -173°; C12-C13-S14-O15 49°; C13-S14-N17-C18 -60°", "energy_above_the_lowest_kj_per_mol": 7.8}
{"conformer": "4", "shape": "C1-Si2-C5-C6 168°; Si2-C5-C6-O7 -176°; C5-C6-O7-H34 93°; C12-C13-S14-O15 55°; C13-S14-N17-C18 -58°; hydrogen bond O7-H···O16 2.22 Å", "energy_above_the_lowest_kj_per_mol": 8.9}
{"conformer": "5", "shape": "C1-Si2-C5-C6 166°; Si2-C5-C6-O7 55°; C5-C6-O7-H34 -170°; C12-C13-S14-O15 -177°; C13-S14-N17-C18 90°; hydrogen bond N22-H···O11 2.22 Å", "energy_above_the_lowest_kj_per_mol": 11.1}